## Bond lengths and angles (calculated, gas phase, atoms numbered as in the SMILES, hydrogens last)

### Nc1ccc2ccc(C=O)nc2c1

bond	length (Å)
N1-C2	1.390
C2:C3	1.421
C3:C4	1.367
C4:C5	1.416
C5:C6	1.411
C6:C7	1.369
C7:C8	1.411
C8-C9	1.489
C9=O10	1.209
C8:N11	1.318
N11:C12	1.361
C12:C13	1.411
C13:C2	1.376
C12:C5	1.419

angle	value (degrees)
N1-C2-C3	118.7
N1-C2-C13	121.8
C3-C2-C13	119.4
C2-C3-C4	120.9
C3-C4-C5	120.7
C4-C5-C6	123.2
C4-C5-C12	118.5
C6-C5-C12	118.3
C5-C6-C7	119.3
C6-C7-C8	118.0
C7-C8-C9	120.3
C7-C8-N11	124.9
C9-C8-N11	114.8
C8-C9-O10	123.6

### CC[C@H](Br)CCCC#N

bond	length (Å)
C1-C2	1.520
C2-C3	1.516
C3-Br4	1.969
C3-C5	1.517
C5-C6	1.524
C6-C7	1.532
C7-C8	1.463
C8#N9	1.156

angle	value (degrees)
C1-C2-C3	114.4
C2-C3-Br4	109.9
C2-C3-C5	112.4
Br4-C3-C5	109.7
C3-C5-C6	116.0
C5-C6-C7	113.8
C6-C7-C8	111.9
C7-C8-N9	177.4

### CC(=O)N[C@]1(C)[C@](Br)(C#N)[C@@]1(CNc1cccnc1)C(F)(F)F

bond	length (Å)
C1-C2	1.505
C2=O3	1.216
C2-N4	1.369
N4-C5	1.427
C5-C6	1.509
C5-C7	1.526
C7-Br8	1.908
C7-C9	1.439
C9#N10	1.157
C7-C11	1.529
C11-C12	1.524
C12-N13	1.457
N13-C14	1.406
C14:C15	1.392
C15:C16	1.391
C16:C17	1.385
C17:N18	1.338
N18:C19	1.326
C11-C20	1.513
C20-F21	1.325
C20-F22	1.349
C20-F23	1.334
C11-C5	1.520
C19:C14	1.401

angle	value (degrees)
C1-C2-O3	123.5
C1-C2-N4	115.0
O3-C2-N4	121.4
C2-N4-C5	120.8
N4-C5-C6	113.9
N4-C5-C7	114.8
N4-C5-C11	113.0
C6-C5-C7	120.5
C6-C5-C11	124.1
C7-C5-C11	60.3
C5-C7-Br8	121.4
C5-C7-C9	118.1
C5-C7-C11	59.7
Br8-C7-C9	110.5